# Calculated bond dissociation enthalpy by substituent (gas phase, 298.15 K, machine-learned potential, ±0.019 eV)

substituent: molecule; product; bond dissociation enthalpy (eV)
silyl: Fc1cc([SiH3])on1; Fc1[c]c([SiH3])on1 + [H]; 5.307
tert-butyl: CC(C)(C)c1cc(F)no1; CC(C)(C)c1[c]c(F)no1 + [H]; 5.310
hydroxymethyl: OCc1cc(F)no1; OCc1[c]c(F)no1 + [H]; 5.319
methyl: Cc1cc(F)no1; Cc1[c]c(F)no1 + [H]; 5.320
H: Fc1ccon1; Fc1[c]con1 + [H]; 5.333
acetoxy: CC(=O)Oc1cc(F)no1; CC(=O)Oc1[c]c(F)no1 + [H]; 5.355
bromo: Fc1cc(Br)on1; Fc1[c]c(Br)on1 + [H]; 5.370
fluoromethyl: FCc1cc(F)no1; FCc1[c]c(F)no1 + [H]; 5.371
acetyl: CC(=O)c1cc(F)no1; CC(=O)c1[c]c(F)no1 + [H]; 5.377
cyano: N#Cc1cc(F)no1; N#Cc1[c]c(F)no1 + [H]; 5.379
trifluoromethyl: Fc1cc(C(F)(F)F)on1; Fc1[c]c(C(F)(F)F)on1 + [H]; 5.380
fluoro: Fc1cc(F)on1; Fc1[c]c(F)on1 + [H]; 5.400